Proton affinities, computed (isolated molecules, 298.15 K, ±2 kJ/mol):

COc1ncccc1CO

ion formed	atom	proton affinity (kJ/mol)
COc1[nH+]cccc1CO	N	932.4
C[OH+]c1ncccc1CO	O	843.4
COc1ncccc1C[OH2+]	O	837.8

COCCOC(=O)C=CC#N

ion formed	atom	proton affinity (kJ/mol)
C[OH+]CCOC(=O)C=CC#N	O	861.0
COCCOC(=[OH+])C=CC#N	O	860.1
COCCOC(=O)C=CC#[NH+]	N	808.7
COCC[OH+]C(=O)C=CC#N	O	752.4

CSCCCCCNC(C)=O

ion formed	atom	proton affinity (kJ/mol)
CSCCCCCNC(C)=[OH+]	O	944.4
C[SH+]CCCCCNC(C)=O	S	900.2

c1cnn(CCCC2COC3CCNCC3C2)c1

ion formed	atom	proton affinity (kJ/mol)
c1cnn(CCCC2COC3CC[NH2+]CC3C2)c1	N	988.5
c1c[nH+]n(CCCC2COC3CCNCC3C2)c1	N	939.8

C(CCOc1ccccc1)=NC1CCCCS1

ion formed	atom	proton affinity (kJ/mol)
C(CCOc1ccccc1)=[NH+]C1CCCCS1	N	974.5
C(CCOc1ccccc1)=NC1CCCC[SH+]1	S	887.0

CCC1CCCN1

ion formed	atom	proton affinity (kJ/mol)
CCC1CCC[NH2+]1	N	963.1

COC(=O)c1cccc(C(=O)OCC(C)=O)c1

ion formed	atom	proton affinity (kJ/mol)
COC(=O)c1cccc(C(=[OH+])OCC(C)=O)c1	O	865.8
COC(=[OH+])c1cccc(C(=O)OCC(C)=O)c1	O	852.3
COC(=O)c1cccc(C(=O)[OH+]CC(C)=O)c1	O	802.6
C[OH+]C(=O)c1cccc(C(=O)OCC(C)=O)c1	O	766.7